Computed conformers (isolated molecules, atoms numbered as in the SMILES, hydrogens last, from a machine-learned potential, ±0.004 eV):

**CP(C)[C@H]1CCC[C@@H]2OCC[C@H]12**

{"conformer": "1", "shape": "C1-P2-C4-C5 58°; P2 on C4 equatorial; O9 on C8 axial; C11 on C12 equatorial", "energy_above_the_lowest_ev": 0.000}
{"conformer": "2", "shape": "C1-P2-C4-C5 163°; P2 on C4 equatorial; O9 on C8 axial; C11 on C12 equatorial", "energy_above_the_lowest_ev": 0.052}
{"conformer": "3", "shape": "C1-P2-C4-C5 -39°", "energy_above_the_lowest_ev": 0.151}
{"conformer": "4", "shape": "C1-P2-C4-C5 168°", "energy_above_the_lowest_ev": 0.181}
{"conformer": "5", "shape": "C1-P2-C4-C5 62°", "energy_above_the_lowest_ev": 0.200}

**COC(=O)c1cccc(/C=N/c2cc(C(C)(C)C)c[nH]2)c1**

{"conformer": "1", "shape": "C1-O2-C3-O4 0°; O2-C3-C5-C6 1°; C8-C9-C10-N11 1°; C10-N11-C12-C13 2°; C13-C14-C15-C16 -59°", "energy_above_the_lowest_ev": 0.000}
{"conformer": "2", "shape": "C1-O2-C3-O4 0°; O2-C3-C5-C6 -178°; C8-C9-C10-N11 -177°; C10-N11-C12-C13 8°; C13-C14-C15-C16 -176°", "energy_above_the_lowest_ev": 0.014}
{"conformer": "3", "shape": "C1-O2-C3-O4 0°; O2-C3-C5-C6 0°; C8-C9-C10-N11 178°; C10-N11-C12-C13 -4°; C13-C14-C15-C16 -179°", "energy_above_the_lowest_ev": 0.022}